Calculated forces (±0.9 kJ/mol/Å), one bond to hydrogen stretched or pressed. Atoms in the order of the SMILES, hydrogens last

molecule                        bond     relaxed length (Å)  length (Å)  force on H, away from its neighbour (kJ/mol/Å)  energy above the relaxed shape (kJ/mol)
COC[C@H]1C[C@H]1CN              N8–H20   1.012               0.890       769.3                                           40.8
O=C(/C=C(/O)B(O)O)Cc1ccncc1     C3–H16   1.084               1.192       -266.4                                          16.0
COc1ccc(C[C@H](F)C(N)=O)cc1     C1–H17   1.091               1.004       354.5                                           14.2
C#CC[C@@H]1C=C[C@H](P(C)C)C=C1  C10–H24  1.090               1.308       -376.3                                          50.7
C#CCC/N=C(\CC(=O)OC)OC          C1–H14   1.061               1.380       -531.5                                          113.3
C=CC[C@H](C=C)OC/C=C\[S@](C)=O  C9–H25   1.084               1.302       -394.6                                          52.6